**Computed vibrations (gas phase, harmonic)**

C#CC[C@@H](C=C)O/C=C/c1ccc(OC)cc1, C15H16O2:

Harmonic vibrations (cm^-1): 22, 31, 52, 60, 69, 92, 107, 116, 170, 185, 224, 253, 263, 281, 307, 333, 349, 380, 408, 422, 455, 499, 520, 525, 536, 619, 644, 649, 659, 698, 729, 796, 814, 823, 853, 854, 891, 944, 946, 951, 957, 972, 973, 1012, 1029, 1030, 1084, 1106, 1126, 1155, 1183, 1185, 1197, 1213, 1242, 1259, 1287, 1304, 1311, 1325, 1335, 1348, 1354, 1366, 1376, 1450, 1463, 1480, 1483, 1506, 1518, 1555, 1621, 1663, 1692, 1696, 2181, 3020, 3036, 3056, 3087, 3104, 3143, 3156, 3160, 3175, 3181, 3200, 3204, 3205, 3219, 3239, 3464
Zero-point energy: 169.0 kcal/mol
Entropy at 298.15 K (vibrations below 60 cm^-1 counted as 60): 561.2 J/(mol K)
Rotational constants (GHz): 1.565, 0.151, 0.144

CSC[C@@H](C)C(N)=O, C5H11NOS:

Harmonic vibrations (cm^-1): 42, 64, 99, 140, 174, 226, 254, 267, 288, 359, 370, 463, 582, 612, 711, 748, 769, 788, 882, 949, 979, 996, 1058, 1088, 1120, 1148, 1210, 1277, 1299, 1340, 1366, 1409, 1432, 1461, 1477, 1489, 1499, 1512, 1631, 1764, 3044, 3049, 3053, 3055, 3111, 3122, 3135, 3143, 3155, 3589, 3725
Zero-point energy: 100.8 kcal/mol
Entropy at 298.15 K (vibrations below 60 cm^-1 counted as 60): 416.9 J/(mol K)
Rotational constants (GHz): 2.234, 1.298, 1.038

CC(=O)C[P@@](C)c1ccncc1, C9H12NOP:

Harmonic vibrations (cm^-1): 32, 52, 69, 121, 144, 179, 189, 208, 252, 278, 330, 374, 376, 400, 506, 507, 576, 674, 678, 708, 728, 750, 801, 826, 831, 892, 907, 926, 983, 990, 1004, 1007, 1033, 1093, 1108, 1136, 1150, 1194, 1244, 1244, 1271, 1328, 1351, 1395, 1434, 1450, 1465, 1473, 1482, 1483, 1519, 1585, 1626, 1752, 3039, 3039, 3058, 3111, 3121, 3126, 3140, 3163, 3167, 3173, 3184, 3206
Zero-point energy: 121.0 kcal/mol
Entropy at 298.15 K (vibrations below 60 cm^-1 counted as 60): 463.9 J/(mol K)
Rotational constants (GHz): 1.226, 0.650, 0.569

N#CC1C=COC=C1, C6H5NO:

Harmonic vibrations (cm^-1): 66, 151, 230, 401, 426, 486, 563, 634, 648, 754, 775, 888, 920, 948, 955, 994, 1020, 1057, 1131, 1244, 1307, 1329, 1331, 1389, 1446, 1684, 1745, 2288, 3015, 3214, 3215, 3242, 3245
Zero-point energy: 61.1 kcal/mol
Entropy at 298.15 K (vibrations below 60 cm^-1 counted as 60): 342.6 J/(mol K)
Rotational constants (GHz): 4.717, 1.600, 1.327